## Reaction energies (calculated, gas phase, 298.15 K, ±0.04 eV)

reaction: reaction enthalpy (eV) | Gibbs energy of reaction (eV) | log10 K
Nc1ccc(C=CC(=O)CC(F)F)cc1 + BrBr → Nc1ccc(C(Br)C(Br)C(=O)CC(F)F)cc1: -0.904 | -0.376 | 6.4
Nc1ccc(C=CC(=O)CC(F)F)cc1 + ClCl → Nc1ccc(C=CC(=O)CC(F)F)cc1Cl + Cl: -1.301 | -1.265 | 21.4